Conformers (computed, gas phase, atoms numbered as in the SMILES, hydrogens last, from a machine-learned potential, ±0.4 kJ/mol):

**O/N=C/[C@H]1C[C@@H]2CCN[C@@H]21**

conformer,shape,energy above the lowest (kJ/mol)
1,H11-O1-N2-C3 -180°; N2-C3-C4-C5 5°,0.00
2,H11-O1-N2-C3 179°; N2-C3-C4-C5 133°,1.35
3,H11-O1-N2-C3 179°; N2-C3-C4-C5 -106°,1.94
4,H11-O1-N2-C3 180°; N2-C3-C4-C5 2°,1.96

**O/N=C/[C@H]1C[C@H]2SCO[C@H]12**

conformer,shape,energy above the lowest (kJ/mol)
1,H11-O1-N2-C3 -179°; N2-C3-C4-C5 125°,0.00
2,H11-O1-N2-C3 -179°; N2-C3-C4-C5 1°,0.03
3,H11-O1-N2-C3 179°; N2-C3-C4-C5 -105°,2.42

**O/N=C\[C@H]1C[C@H]2SCO[C@@H]12**

conformer,shape,energy above the lowest (kJ/mol)
1,H11-O1-N2-C3 179°; N2-C3-C4-C5 78°,0.00
2,H11-O1-N2-C3 -179°; N2-C3-C4-C5 145°,2.38
3,H11-O1-N2-C3 -179°; N2-C3-C4-C5 165°,2.40

**O/N=C/[C@H]1CC[C@H](C(F)F)C1**

conformer,shape,energy above the lowest (kJ/mol)
1,H12-O1-N2-C3 179°; N2-C3-C4-C5 -113°; C6-C7-C8-F9 -54°,0.00
2,H12-O1-N2-C3 -180°; N2-C3-C4-C5 121°; C6-C7-C8-F9 -66°,1.12
3,H12-O1-N2-C3 -180°; N2-C3-C4-C5 122°; C6-C7-C8-F9 177°,1.27
4,H12-O1-N2-C3 -179°; N2-C3-C4-C5 -1°; C6-C7-C8-F9 58°,3.44
5,H12-O1-N2-C3 179°; N2-C3-C4-C5 -117°; C6-C7-C8-F9 -57°,6.28